## Bonds broken and formed (calculated, isolated molecules, 298.15 K, bond dissociation enthalpies in kJ/mol, ±2 kJ/mol)

CN(C)CCN(C)C + F -> CF + CNCCN(C)C; broken C-N in CN(C)CCN(C)C 325, F-H in F 570; formed C-F in CF 461, N-H in CNCCN(C)C 400; ΔH 895 - 861 = 34 kJ/mol